**Enthalpies of isomers (calculated, isolated molecules, 298.15 K, ±0.4 kcal/mol)**

C13H21F2N5O

isomer: enthalpy above the lowest of these (kcal/mol)
CCCC(C)(C)[C@]1(C(N)=O)C[C@H](C(F)F)Nc2n[nH]nc21: 0.0
CCCC(C)(C)[C@]1(C(N)=O)C[C@@H](C(F)F)Nc2n[nH]nc21: 3.2

C10H14OS

COc1cc(S)cc(C(C)C)c1: 0.0
CC(C)c1cccc(OCS)c1: 0.6
CCCOc1cccc(SC)c1: 1.7
CC(C)c1cccc([S@](C)=O)c1: 7.1
CC(C)c1ccc([S@](C)=O)cc1: 7.5
CC(C)(C)c1ccc([C@H]2CO2)s1: 21.6